Computed positions (nm) and forces (kJ/mol/nm, ±9), a distorted molecule. Atoms in the order of the SMILES, hydrogens last

# C=C(C)c1ncccc1[SiH3]

Energy above the relaxed shape: 40.8 kJ/mol

atom x y z Fx Fy Fz
C1 0.1929 0.0296 0.1279 28 44 -17
C2 0.1352 0.0668 0.0133 45 234 659
C3 0.1791 0.1866 -0.0653 43 1 9
C4 0.0241 -0.0133 -0.0444 871 1161 1802
N5 0.0491 -0.0402 -0.1673 -3142 -3185 -3714
C6 -0.0539 -0.1243 -0.2289 1664 1400 1077
C7 -0.1674 -0.1679 -0.1621 836 260 -655
C8 -0.1854 -0.1273 -0.0307 228 380 705
C9 -0.0889 -0.0481 0.0321 -758 -455 -13
Si10 -0.1220 0.0144 0.2052 -3 -27 3
H11 0.1622 -0.0599 0.1802 -11 14 18
H12 0.2743 0.0868 0.1702 36 -31 1
H13 0.2653 0.2340 -0.0188 -9 2 9
H14 0.2045 0.1569 -0.1669 0 11 36
H15 0.0983 0.2596 -0.0720 -20 14 -4
H16 -0.0372 -0.1513 -0.3325 153 130 139
H17 -0.2404 -0.2297 -0.2124 44 12 -38
H18 -0.2748 -0.1562 0.0229 -12 14 7
H19 -0.2662 -0.0079 0.2294 10 -2 -7
H20 -0.0471 -0.0592 0.3089 1 11 -17
H21 -0.0921 0.1582 0.2166 -3 11 -2

Bond to hydrogen, length, relaxed length, force on H away from its neighbour:
C1–H11 0.1081 0.1081 0
C1–H12 0.1081 0.1081 11
C3–H13 0.1088 0.1088 -2
C3–H14 0.1089 0.1089 -37
C3–H15 0.1091 0.1091 24
C6–H16 0.1084 0.1084 -142
C7–H17 0.1081 0.1081 -19
C8–H18 0.1082 0.1082 10
Si10–H19 0.1479 0.1479 -11
Si10–H20 0.1476 0.1476 -17
Si10–H21 0.1473 0.1473 10